Bonds broken and formed, computed (isolated molecules, 298.15 K, bond dissociation enthalpies in kJ/mol, ±2 kJ/mol)

O=C(O)N1CCC(C2CC2)CC1=O + hydrogen peroxide (OO) → O=C(O)N1CCC(O)CC1=O + hydroxycyclopropane (OC1CC1); broken C-C in O=C(O)N1CCC(C2CC2)CC1=O 408, O-O in hydrogen peroxide (OO) 210; formed C-O in O=C(O)N1CCC(O)CC1=O 394, C-O in hydroxycyclopropane (OC1CC1) 430; ΔH 618 - 824 = -206 kJ/mol

O=Cc1cc(C2CC2)n[nH]1 + hydrogen sulfide (S) → O=CS + c1cc(C2CC2)n[nH]1; broken C-C in O=Cc1cc(C2CC2)n[nH]1 446, S-H in hydrogen sulfide (S) 380; formed C-S in O=CS 309, C-H in c1cc(C2CC2)n[nH]1 499; ΔH 826 - 808 = 18 kJ/mol

FC=CC1CC1 + hydrogen peroxide (OO) → water (O) + OC(F)=CC1CC1; broken H-C in FC=CC1CC1 477, O-O in hydrogen peroxide (OO) 210; formed H-O in water (O) 496, C-O in OC(F)=CC1CC1 479; ΔH 687 - 975 = -288 kJ/mol

CCOC(=O)C(N)C(N)=O + hydrogen chloride (Cl) → NCl + CCOC(=O)C(N)C=O; broken N-C in CCOC(=O)C(N)C(N)=O 424, Cl-H in hydrogen chloride (Cl) 431; formed N-Cl in NCl 256, C-H in CCOC(=O)C(N)C=O 379; ΔH 855 - 635 = 220 kJ/mol